Calculated conformers (isolated molecules, atoms numbered as in the SMILES, hydrogens last, ±0.004 eV)

COC(=O)CC(=O)/C=C(/O)c1ccccc1

| conformer | shape | energy above the lowest (eV) |
| --- | --- | --- |
| 1 | C1-O2-C3-O4 1°; O2-C3-C5-C6 -173°; C3-C5-C6-O7 -100°; C5-C6-C8-C9 -155°; C8-C9-O10-H23 -169° | 0.000 |
| 2 | C1-O2-C3-O4 -1°; O2-C3-C5-C6 162°; C3-C5-C6-O7 105°; C5-C6-C8-C9 155°; C8-C9-O10-H23 169° | 0.001 |
| 3 | C1-O2-C3-O4 1°; O2-C3-C5-C6 -168°; C3-C5-C6-O7 71°; C5-C6-C8-C9 19°; C8-C9-O10-H23 6° | 0.012 |
| 4 | C1-O2-C3-O4 -1°; O2-C3-C5-C6 -82°; C3-C5-C6-O7 124°; C5-C6-C8-C9 173°; C8-C9-O10-H23 -172° | 0.013 |
| 5 | C1-O2-C3-O4 -1°; O2-C3-C5-C6 -76°; C3-C5-C6-O7 124°; C5-C6-C8-C9 173°; C8-C9-O10-H23 -173° | 0.013 |

COC(=O)CC(=O)/C=C/O

| conformer | shape | energy above the lowest (eV) |
| --- | --- | --- |
| 1 | C1-O2-C3-O4 0°; O2-C3-C5-C6 102°; C3-C5-C6-O7 -128°; C5-C6-C8-C9 177°; C8-C9-O10-H18 -1° | 0.000 |
| 2 | C1-O2-C3-O4 1°; O2-C3-C5-C6 94°; C3-C5-C6-O7 -127°; C5-C6-C8-C9 179°; C8-C9-O10-H18 0° | 0.001 |
| 3 | C1-O2-C3-O4 1°; O2-C3-C5-C6 70°; C3-C5-C6-O7 -114°; C5-C6-C8-C9 2°; C8-C9-O10-H18 0° | 0.001 |
| 4 | C1-O2-C3-O4 5°; O2-C3-C5-C6 83°; C3-C5-C6-O7 1°; C5-C6-C8-C9 1°; C8-C9-O10-H18 0° | 0.034 |
| 5 | C1-O2-C3-O4 -1°; O2-C3-C5-C6 -176°; C3-C5-C6-O7 103°; C5-C6-C8-C9 1°; C8-C9-O10-H18 -2° | 0.056 |

COC(=O)CC(=O)/C=C\O

| conformer | shape | energy above the lowest (eV) |
| --- | --- | --- |
| 1 | C1-O2-C3-O4 0°; O2-C3-C5-C6 94°; C3-C5-C6-O7 -132°; C5-C6-C8-C9 179°; C8-C9-O10-H18 0°; hydrogen bond O10-H···O7 1.69 Å | 0.000 |
| 2 | C1-O2-C3-O4 1°; O2-C3-C5-C6 87°; C3-C5-C6-O7 -130°; C5-C6-C8-C9 180°; C8-C9-O10-H18 0°; hydrogen bond O10-H···O7 1.69 Å | 0.000 |
| 3 | C1-O2-C3-O4 4°; O2-C3-C5-C6 85°; C3-C5-C6-O7 -1°; C5-C6-C8-C9 -179°; C8-C9-O10-H18 0°; hydrogen bond O10-H···O7 1.70 Å | 0.015 |
| 4 | C1-O2-C3-O4 -1°; O2-C3-C5-C6 -93°; C3-C5-C6-O7 -129°; C5-C6-C8-C9 180°; C8-C9-O10-H18 0°; hydrogen bond O10-H···O7 1.69 Å | 0.031 |
| 5 | C1-O2-C3-O4 0°; O2-C3-C5-C6 171°; C3-C5-C6-O7 -119°; C5-C6-C8-C9 176°; C8-C9-O10-H18 1°; hydrogen bond O10-H···O7 1.69 Å | 0.033 |